Calculated forces (±0.2 kcal/mol/Å), one bond to hydrogen stretched or pressed. Atoms in the order of the SMILES, hydrogens last

molecule                      bond     relaxed length (Å)  length (Å)  force on H, away from its neighbour (kcal/mol/Å)  energy above the relaxed shape (kcal/mol)
CC(=O)Nc1ccc(OS(C)(=O)=O)cc1  C1–H16   1.088               0.956       149.8                                             8.6
C#C[C@@H](Cl)CCC(C)=O         C3–H11   1.086               0.999       86.7                                              3.4
O=C[C@@H](/C=C\CF)CO          C6–H14   1.091               1.200       -59.6                                             3.6
C#C/C=N/OC(=O)CC1CC1          C11–H19  1.079               1.188       -63.4                                             3.8